**Computed reaction enthalpies from bond strengths (gas phase, 298.15 K, bond dissociation enthalpies in kcal/mol, from a machine-learned potential, ±0.5 kcal/mol)**

COC(=O)N1CCN(OC)CC1 + [H][H] → CON1CCNCC1 + COC=O
Broken: N-C in COC(=O)N1CCN(OC)CC1 97.0, H-H in [H][H] 104.1
Formed: N-H in CON1CCNCC1 94.9, C-H in COC=O 99.4
ΔH = 201.1 - 194.3 = 6.8 kcal/mol

COC(=O)N1CCN(c2ccccc2)CC1 + OO → COC(=O)N1CCN(O)CC1 + Oc1ccccc1
Broken: N-C in COC(=O)N1CCN(c2ccccc2)CC1 95.5, O-O in OO 50.1
Formed: N-O in COC(=O)N1CCN(O)CC1 63.2, C-O in Oc1ccccc1 111.3
ΔH = 145.6 - 174.5 = -28.9 kcal/mol

COC(=O)N1CCNCC1 + O → COC(=O)O + C1CNCCN1
Broken: C-N in COC(=O)N1CCNCC1 96.8, O-H in O 118.6
Formed: C-O in COC(=O)O 111.9, N-H in C1CNCCN1 94.3
ΔH = 215.4 - 206.2 = 9.2 kcal/mol

CON1CCN(Br)CC1 + N → NBr + CON1CCNCC1
Broken: Br-N in CON1CCN(Br)CC1 48.1, N-H in N 107.2
Formed: Br-N in NBr 52.1, N-H in CON1CCNCC1 94.9
ΔH = 155.3 - 147.0 = 8.3 kcal/mol

CON1CCN(C(=O)O)CC1 + Cl → O=C(O)N1CCN(Cl)CC1 + CO
Broken: N-O in CON1CCN(C(=O)O)CC1 55.6, Cl-H in Cl 103.0
Formed: N-Cl in O=C(O)N1CCN(Cl)CC1 58.8, O-H in CO 104.7
ΔH = 158.6 - 163.5 = -4.9 kcal/mol